Computed conformers (isolated molecules, atoms numbered as in the SMILES, hydrogens last, ±0.4 kJ/mol)

**C1C[C@H]2CC[C@H]3CCSC[C@]23C1**

conformer,shape,ΔE (kJ/mol)
1,C5 on C6 equatorial; C12 on C11 axial; C3 on C11 equatorial,0.00
2,C5 on C6 equatorial; C12 on C11 axial; C3 on C11 equatorial,6.13
3,differs in other angles,22.60

**C1C[C@H]2CC[C@@H]3CCSC[C@]23C1**

conformer,shape,ΔE (kJ/mol)
1,C5 on C6 axial; C12 on C11 axial; C3 on C11 equatorial,0.00
2,differs in other angles,5.74
3,differs in other angles,10.53

**C1C[C@H]2CC[C@H]3CCSCC[C@]23C1**

conformer,shape,ΔE (kJ/mol)
1,differs in other angles,0.00
2,differs in other angles,13.54
3,differs in other angles,17.22
4,differs in other angles,20.18
5,differs in other angles,22.46